Conformers (calculated, gas phase, atoms numbered as in the SMILES, hydrogens last, ±0.4 kJ/mol)

COC/C=C/CN(C)C

conformer	shape	relative energy (kJ/mol)
1	C1-O2-C3-C4 -69°; O2-C3-C4-C5 123°; C4-C5-C6-N7 127°; C5-C6-N7-C8 171°	0.00
2	C1-O2-C3-C4 -70°; O2-C3-C4-C5 122°; C4-C5-C6-N7 -125°; C5-C6-N7-C8 -171°	0.99
3	C1-O2-C3-C4 179°; O2-C3-C4-C5 127°; C4-C5-C6-N7 126°; C5-C6-N7-C8 -67°	1.29
4	C1-O2-C3-C4 -180°; O2-C3-C4-C5 0°; C4-C5-C6-N7 -124°; C5-C6-N7-C8 -170°	2.07
5	C1-O2-C3-C4 178°; O2-C3-C4-C5 121°; C4-C5-C6-N7 15°; C5-C6-N7-C8 -164°	5.08

COC/C=C\CN(C)C

conformer	shape	relative energy (kJ/mol)
1	C1-O2-C3-C4 70°; O2-C3-C4-C5 -130°; C4-C5-C6-N7 132°; C5-C6-N7-C8 -68°	0.00
2	C1-O2-C3-C4 178°; O2-C3-C4-C5 128°; C4-C5-C6-N7 -122°; C5-C6-N7-C8 -169°	1.43
3	C1-O2-C3-C4 72°; O2-C3-C4-C5 -117°; C4-C5-C6-N7 -120°; C5-C6-N7-C8 -169°	1.85
4	C1-O2-C3-C4 177°; O2-C3-C4-C5 123°; C4-C5-C6-N7 123°; C5-C6-N7-C8 -69°	3.22

COC/C=C\COC

conformer	shape	relative energy (kJ/mol)
1	C1-O2-C3-C4 71°; O2-C3-C4-C5 -131°; C4-C5-C6-O7 131°; C5-C6-O7-C8 -71°	0.00
2	C1-O2-C3-C4 176°; O2-C3-C4-C5 124°; C4-C5-C6-O7 -119°; C5-C6-O7-C8 73°	1.09
3	C1-O2-C3-C4 -73°; O2-C3-C4-C5 117°; C4-C5-C6-O7 117°; C5-C6-O7-C8 -73°	1.87
4	C1-O2-C3-C4 176°; O2-C3-C4-C5 122°; C4-C5-C6-O7 119°; C5-C6-O7-C8 -72°	2.90
5	C1-O2-C3-C4 176°; O2-C3-C4-C5 123°; C4-C5-C6-O7 123°; C5-C6-O7-C8 176°	3.90